Bonds broken and formed (calculated, isolated molecules, 298.15 K, bond dissociation enthalpies in kJ/mol, ±3 kJ/mol):

CCCC(CCc1ccccc1)OC + ClCl → ClCCc1ccccc1 + CCCC(Cl)OC
Broken: C-C in CCCC(CCc1ccccc1)OC 360.8, Cl-Cl in ClCl 242.0
Formed: C-Cl in ClCCc1ccccc1 357.8, C-Cl in CCCC(Cl)OC 355.9
ΔH = 602.8 - 713.7 = -110.9 kJ/mol